Computed positions (Å), displacements from the relaxed shape (Å), forces (eV/Å, ±0.009) and work on the way back, half of force times distance (eV), distorted molecules. Atoms in the order of the SMILES, hydrogens last

Nc1ccc([C@@H]2COC(=O)[C@H]2c2ccco2)cc1:

atom x y z dx dy dz Fx Fy Fz work
N1 0.811 3.590 3.004 0.008 -0.007 -0.008 0.273 -0.600 0.711 0.000
C2 0.884 2.567 2.046 0.007 -0.031 0.005 -0.223 1.547 0.192 0.024
C3 0.622 2.912 0.721 0.019 0.026 0.018 -0.063 -1.792 -1.021 0.033
C4 0.618 1.900 -0.255 0.004 0.020 -0.003 0.058 -0.279 0.258 0.003
C5 0.903 0.543 0.097 0.004 -0.015 0.006 -0.297 2.566 -0.002 0.020
C6 0.856 -0.503 -0.914 -0.022 0.044 0.010 1.381 -2.556 -0.429 0.074
C7 1.731 -0.322 -2.170 0.001 -0.004 -0.001 -0.236 0.805 -0.391 0.002
O8 1.135 -1.172 -3.204 -0.041 0.001 -0.021 2.366 1.133 0.456 0.053
C9 -0.080 -1.456 -2.877 0.030 0.029 0.010 -3.890 -2.395 -1.698 0.102
O10 -0.791 -2.168 -3.605 0.000 -0.008 -0.008 1.428 1.689 1.887 0.014
C11 -0.481 -0.797 -1.562 0.009 0.031 -0.002 -1.053 -0.878 0.460 0.019
C12 -1.433 -1.641 -0.732 -0.013 -0.010 0.008 1.288 1.378 -1.287 0.020
C13 -2.666 -1.416 -0.272 0.009 0.002 0.001 -0.458 -1.035 0.769 0.003
C14 -3.012 -2.589 0.501 0.015 -0.005 0.021 0.099 -0.303 -0.167 0.000
C15 -1.950 -3.440 0.428 0.007 -0.029 0.018 0.387 1.508 -0.905 0.029
O16 -0.955 -2.814 -0.360 0.008 0.033 -0.033 -0.239 -2.127 1.340 0.058
C17 1.180 0.286 1.425 0.011 0.007 -0.004 -0.307 0.205 -0.067 0.001
C18 1.138 1.258 2.402 -0.020 -0.019 0.008 0.341 0.534 -0.198 0.009
H19 0.952 4.530 2.682 -0.025 0.004 0.014 0.045 0.000 -0.244 0.002
H20 1.355 3.412 3.843 0.021 0.005 -0.002 -0.251 0.078 -0.299 0.002
H21 0.373 3.908 0.436 0.000 0.004 0.025 -0.031 0.610 -0.014 -0.001
H22 0.382 2.151 -1.306 -0.008 0.011 -0.026 0.159 -0.091 0.737 0.011
H23 1.235 -1.463 -0.445 0.023 0.009 0.004 -0.616 0.849 -0.384 0.004
H24 2.773 -0.598 -2.090 0.001 -0.003 -0.055 0.034 -0.200 0.232 0.006
H25 1.689 0.730 -2.496 0.016 0.015 0.019 -0.043 -0.404 -0.156 0.005
H26 -1.006 0.122 -1.794 -0.022 0.007 0.013 -0.062 0.314 -0.158 -0.001
H27 -3.252 -0.569 -0.468 0.020 -0.029 -0.022 -0.630 0.842 -0.093 0.017
H28 -3.949 -2.807 0.997 -0.001 -0.028 -0.002 0.206 0.145 -0.049 0.002
H29 -1.727 -4.413 0.816 0.022 -0.026 0.009 0.097 0.000 -0.070 -0.001
H30 1.383 -0.699 1.730 -0.002 0.040 0.005 0.284 -1.217 0.225 0.024
H31 1.395 1.057 3.422 0.031 0.025 -0.006 -0.043 -0.326 0.360 0.006

Sum of the work: 0.540 eV. Energy above the relaxed shape: 0.543 eV

NCCC(=O)OCC(F)(F)F:

atom x y z dx dy dz Fx Fy Fz work
N1 -2.029 -2.366 0.203 0.000 0.000 0.000 -0.010 -0.016 -0.006 0.000
C2 -1.582 -1.650 1.394 0.000 0.000 0.000 -0.003 0.002 0.016 0.000
C3 -0.227 -1.016 1.145 0.000 0.000 0.000 0.013 0.010 0.017 0.000
C4 -0.288 0.059 0.100 0.000 0.000 0.000 -0.042 0.004 -0.005 0.000
O5 -1.276 0.445 -0.470 0.000 0.000 0.000 0.029 0.010 -0.002 0.000
O6 0.936 0.578 -0.140 0.000 0.000 0.000 0.006 0.026 0.007 0.000
C7 0.952 1.602 -1.120 0.000 0.000 0.000 0.248 -0.401 -0.097 0.000
C8 2.370 2.105 -1.199 0.000 0.000 0.000 1.682 -1.252 -0.544 0.000
F9 3.309 1.049 -1.586 0.085 -0.096 -0.034 -2.286 2.590 0.930 0.237
F10 2.441 3.073 -2.118 0.000 0.000 0.000 0.211 -0.587 0.220 0.000
F11 2.785 2.611 -0.039 0.000 0.000 0.000 0.097 -0.445 -0.502 0.000
H12 -2.337 -1.698 -0.492 0.000 0.000 0.000 0.001 0.007 -0.006 0.000
H13 -2.823 -2.950 0.423 0.000 0.000 0.000 0.007 0.003 -0.002 0.000
H14 -2.283 -0.879 1.729 0.000 0.000 0.000 0.000 0.002 -0.002 0.000
H15 -1.476 -2.370 2.204 0.000 0.000 0.000 0.003 -0.001 -0.001 0.000
H16 0.174 -0.566 2.055 0.000 0.000 0.000 -0.003 -0.006 -0.014 0.000
H17 0.490 -1.766 0.812 0.000 0.000 0.000 0.000 0.002 -0.002 0.000
H18 0.298 2.425 -0.841 0.000 0.000 0.000 0.060 0.050 0.000 0.000
H19 0.655 1.218 -2.093 0.000 0.000 0.000 -0.010 0.007 -0.005 0.000

Sum of the work: 0.237 eV. Energy above the relaxed shape: 0.272 eV

C=C[C@@H](O)O/C=C\OC(C)=O:

atom x y z dx dy dz Fx Fy Fz work
C1 -1.525 -1.514 -2.361 0.029 0.038 0.009 -1.821 -2.625 -0.572 0.079
C2 -0.273 -1.514 -1.979 0.011 -0.009 -0.001 0.817 0.436 0.203 -0.002
C3 0.489 -0.253 -1.801 0.016 -0.030 0.004 -0.669 1.603 0.534 0.028
O4 -0.290 0.935 -1.871 0.011 0.011 0.009 -0.434 -0.750 0.889 0.003
O5 1.097 -0.313 -0.521 -0.013 0.015 0.009 0.954 0.874 0.273 -0.002
C6 1.834 0.840 -0.220 0.008 0.063 -0.020 -2.266 -2.100 2.743 0.103
C7 1.800 1.326 1.029 0.014 0.037 0.006 -1.640 -2.363 -1.326 0.059
O8 0.999 0.707 2.015 -0.014 -0.043 -0.029 1.579 0.544 -0.065 0.022
C9 -0.314 0.680 1.862 0.016 -0.008 -0.017 -1.064 0.012 0.416 0.012
C10 -0.981 -0.006 3.023 -0.024 0.017 -0.014 2.938 -0.576 0.819 0.046
O11 -0.911 1.138 0.927 0.012 0.002 -0.007 -0.268 0.219 -0.384 0.000
H12 -2.112 -0.654 -2.577 -0.012 -0.010 0.001 -0.061 0.651 -0.024 0.003
H13 -2.053 -2.514 -2.511 0.011 -0.018 -0.019 0.755 1.491 0.256 0.012
H14 0.280 -2.417 -1.797 0.001 -0.010 -0.021 0.060 -0.269 0.043 -0.001
H15 1.240 -0.107 -2.561 -0.004 0.013 0.014 0.422 -0.135 -0.379 0.004
H16 -0.803 0.986 -1.015 -0.040 -0.030 0.019 0.770 -0.052 -1.102 0.025
H17 2.445 1.219 -0.934 0.002 -0.007 0.034 1.591 1.131 -2.130 0.039
H18 2.396 2.102 1.343 -0.007 -0.014 0.014 1.036 1.502 0.828 0.008
H19 -2.001 0.117 2.998 0.032 0.012 -0.003 -2.166 0.194 -0.236 0.033
H20 -0.693 -1.070 2.955 0.019 0.012 -0.011 -0.325 0.357 0.073 0.001
H21 -0.582 0.349 4.003 -0.029 -0.001 0.028 -0.207 -0.146 -0.859 0.009

Sum of the work: 0.481 eV. Energy above the relaxed shape: 0.474 eV

CO[C@@H](c1ccccc1)c1ccc(N)cc1:

atom x y z dx dy dz Fx Fy Fz work
C1 2.809 0.723 1.380 0.000 0.000 0.000 -0.028 -0.011 -0.019 0.000
O2 1.477 1.190 1.381 0.000 0.000 0.000 0.059 0.136 -0.017 0.000
C3 0.540 0.148 1.178 0.000 0.000 0.000 -0.562 2.259 -2.255 0.000
C4 -0.846 0.710 1.397 0.000 0.000 0.000 -0.047 0.076 -0.032 0.000
C5 -1.069 2.072 1.565 0.000 0.000 0.000 -0.022 -0.028 0.002 0.000
C6 -2.365 2.552 1.740 0.000 0.000 0.000 0.023 0.032 -0.008 0.000
C7 -3.443 1.678 1.754 0.000 0.000 0.000 -0.012 -0.022 0.015 0.000
C8 -3.223 0.313 1.592 0.000 0.000 0.000 -0.001 0.025 0.003 0.000
C9 -1.933 -0.165 1.410 0.000 0.000 0.000 0.014 -0.014 0.005 0.000
C10 0.675 -0.474 -0.194 0.000 0.000 0.000 -0.031 0.064 -0.078 0.000
C11 0.474 0.302 -1.337 0.000 0.000 0.000 0.012 -0.019 -0.032 0.000
C12 0.610 -0.246 -2.602 0.000 0.000 0.000 0.006 0.022 0.025 0.000
C13 0.943 -1.595 -2.759 0.000 0.000 0.000 -0.013 -0.011 -0.002 0.000
N14 1.133 -2.131 -4.035 0.000 0.000 0.000 0.000 -0.015 0.000 0.000
C15 1.143 -2.374 -1.621 0.000 0.000 0.000 0.012 -0.023 -0.011 0.000
C16 1.012 -1.812 -0.356 0.000 0.000 0.000 0.004 0.012 0.027 0.000
H17 2.954 -0.044 2.148 0.000 0.000 0.000 0.018 -0.003 0.004 0.000
H18 3.442 1.577 1.602 0.000 0.000 0.000 0.003 -0.005 0.004 0.000
H19 3.088 0.305 0.409 0.000 0.000 0.000 0.004 0.005 0.016 0.000
H20 0.705 -0.576 1.865 -0.014 0.063 -0.059 0.571 -2.480 2.370 0.152
H21 -0.228 2.749 1.563 0.000 0.000 0.000 0.016 0.009 0.001 0.000
H22 -2.528 3.614 1.867 0.000 0.000 0.000 0.000 -0.013 0.002 0.000
H23 -4.447 2.054 1.894 0.000 0.000 0.000 0.000 0.000 -0.005 0.000
H24 -4.056 -0.376 1.604 0.000 0.000 0.000 -0.011 -0.012 -0.002 0.000
H25 -1.765 -1.225 1.269 0.000 0.000 0.000 -0.003 -0.006 -0.007 0.000
H26 0.209 1.345 -1.228 0.000 0.000 0.000 -0.005 0.000 -0.002 0.000
H27 0.457 0.371 -3.478 0.000 0.000 0.000 -0.001 -0.002 -0.004 0.000
H28 0.991 -3.126 -4.091 0.000 0.000 0.000 0.004 0.016 0.003 0.000
H29 0.629 -1.651 -4.762 0.000 0.000 0.000 -0.001 -0.002 -0.003 0.000
H30 1.412 -3.418 -1.727 0.000 0.000 0.000 -0.006 0.013 0.001 0.000
H31 1.180 -2.429 0.519 0.000 0.000 0.000 -0.005 -0.005 -0.003 0.000

Sum of the work: 0.152 eV. Energy above the relaxed shape: 0.139 eV

CS(=O)(=O)c1cc(C#N)[nH]n1:

atom x y z dx dy dz Fx Fy Fz work
C1 -2.367 -0.002 -1.260 0.000 0.000 0.000 -0.451 -0.169 0.179 0.000
S2 -1.071 -1.170 -1.026 0.000 0.000 0.000 -2.284 -5.001 3.369 0.000
O3 -1.771 -2.647 -0.148 -0.162 -0.341 0.202 2.636 5.822 -3.332 1.543
O4 -0.344 -1.321 -2.250 0.000 0.000 0.000 0.170 -0.303 -0.416 0.000
C5 0.025 -0.327 0.067 0.000 0.000 0.000 -0.153 -0.110 0.351 0.000
C6 1.393 -0.096 -0.146 0.000 0.000 0.000 -0.002 -0.101 -0.104 0.000
C7 1.792 0.550 1.005 0.000 0.000 0.000 -0.042 -0.007 -0.034 0.000
C8 3.058 1.049 1.411 0.000 0.000 0.000 0.101 0.032 0.011 0.000
N9 4.084 1.462 1.754 0.000 0.000 0.000 -0.079 -0.026 -0.020 0.000
N10 0.689 0.668 1.792 0.000 0.000 0.000 -0.091 -0.036 -0.091 0.000
N11 -0.398 0.139 1.240 0.000 0.000 0.000 -0.006 0.013 0.049 0.000
H12 -2.815 0.216 -0.294 0.000 0.000 0.000 0.011 -0.041 0.006 0.000
H13 -1.962 0.891 -1.727 0.000 0.000 0.000 0.172 -0.031 -0.005 0.000
H14 -3.086 -0.488 -1.916 0.000 0.000 0.000 0.006 -0.018 0.040 0.000
H15 1.983 -0.363 -1.002 0.000 0.000 0.000 0.024 -0.011 0.003 0.000
H16 0.630 1.096 2.701 0.000 0.000 0.000 -0.012 -0.011 -0.006 0.000

Sum of the work: 1.543 eV. Energy above the relaxed shape: 2.528 eV